# Heats of reaction, calculated (gas phase, 298.15 K, ±0.03 eV)

reaction	heat of reaction (eV)
Cc1ccc(CC#C[SiH3])cc1 + nitric acid, O[N+](=O)[O-] -> Cc1ccc(CC#C[SiH3])cc1[N+](=O)[O-] + water, O	-1.266
ClC#CCc1ccccc1 + methane, C -> CC#CCl + toluene, Cc1ccccc1	0.030
ClCCC#Cc1ccc(Cl)cc1 + hydrogen, [H][H] -> ClCCC=Cc1ccc(Cl)cc1	-1.720
Clc1ccc(CC#CC2CCC2)cc1 + nitric acid, O[N+](=O)[O-] -> O=[N+]([O-])c1cc(Cl)ccc1CC#CC1CCC1 + water, O	-1.177